Heats of reaction (computed, isolated molecules, 298.15 K, ±0.02 to 0.05 eV):

{"reaction": "COC(=O)C=C(C)C(N)=O + C ⇌ CC + COC(=O)C=CC(N)=O", "delta_h_ev": 0.192, "delta_g_ev": 0.103}
{"reaction": "COC(=O)C=C(C)C(N)=O + C ⇌ CC(N)=O + CC=CC(=O)OC", "delta_h_ev": 0.108, "delta_g_ev": -0.075}
{"reaction": "COC(=O)C=C(C)C(N)=O + Br ⇌ COC(=O)CC(C)(Br)C(N)=O", "delta_h_ev": -0.718, "delta_g_ev": -0.236}
{"reaction": "COC(=O)C=C(C)C(N)=O + Br ⇌ COC(=O)C(Br)C(C)C(N)=O", "delta_h_ev": -0.600, "delta_g_ev": -0.152}
{"reaction": "COC(=O)C=C(C)[N+](=O)[O-] + O ⇌ COC(=O)C(O)C(C)[N+](=O)[O-]", "delta_h_ev": -0.475, "delta_g_ev": 0.027}
{"reaction": "COC(=O)C=C(C)[N+](=O)[O-] + C ⇌ C=C(C)[N+](=O)[O-] + COC(C)=O", "delta_h_ev": 0.071, "delta_g_ev": -0.049}
{"reaction": "COC(=O)C=C(C)[N+](=O)[O-] + C=CC=C ⇌ COC(=O)C1CC=CCC1(C)[N+](=O)[O-]", "delta_h_ev": -1.843, "delta_g_ev": -1.155}
{"reaction": "COC(=O)C=C(C)[N+](=O)[O-] + O ⇌ COC(=O)CC(C)(O)[N+](=O)[O-]", "delta_h_ev": -0.804, "delta_g_ev": -0.285}
{"reaction": "COC(=O)C=C(C)c1ccc(C(F)(F)F)cc1 + O[N+](=O)[O-] ⇌ COC(=O)C=C(C)c1ccc(C(F)(F)F)cc1[N+](=O)[O-] + O", "delta_h_ev": -1.132, "delta_g_ev": -1.042}
{"reaction": "COC(=O)C=C(C)c1ccc(C(F)(F)F)cc1 + ClCl ⇌ COC(=O)C=C(C)c1ccc(C(F)(F)F)cc1Cl + Cl", "delta_h_ev": -1.182, "delta_g_ev": -1.138}
{"reaction": "COC(=O)C=C(C)c1ccc(C(F)(F)F)cc1 + [H][H] ⇌ COC(=O)CC(C)c1ccc(C(F)(F)F)cc1", "delta_h_ev": -1.143, "delta_g_ev": -0.743}
{"reaction": "COC(=O)C=C(C)c1ccc(C(F)(F)F)cc1 + BrBr ⇌ COC(=O)C(Br)C(C)(Br)c1ccc(C(F)(F)F)cc1", "delta_h_ev": -0.874, "delta_g_ev": -0.314}
{"reaction": "COC(=O)C=C(C)c1ccc(OC)cc1 + O[N+](=O)[O-] ⇌ COC(=O)C=C(C)c1ccc(OC)cc1[N+](=O)[O-] + O", "delta_h_ev": -1.154, "delta_g_ev": -1.070}
{"reaction": "COC(=O)C=C(C)c1ccc(OC)cc1 + ClCl ⇌ COC(=O)C=C(C)c1ccc(OC)cc1Cl + Cl", "delta_h_ev": -1.195, "delta_g_ev": -1.162}
{"reaction": "COC(=O)C=C(C)c1ccc(OC)cc1 + ClCl ⇌ COC(=O)C=C(C)c1ccc(OC)c(Cl)c1 + Cl", "delta_h_ev": -1.192, "delta_g_ev": -1.166}
{"reaction": "COC(=O)C=C(C)c1ccc(OC)cc1 + O[N+](=O)[O-] ⇌ COC(=O)C=C(C)c1ccc(OC)c([N+](=O)[O-])c1 + O", "delta_h_ev": -1.060, "delta_g_ev": -1.000}
{"reaction": "COC(C)=CSC + C ⇌ CC + COC=CSC", "delta_h_ev": 0.403, "delta_g_ev": 0.330}
{"reaction": "COC(C)=CSC + Br ⇌ COC(C)(Br)CSC", "delta_h_ev": -0.699, "delta_g_ev": -0.206}
{"reaction": "COC(C)=CSC + OO ⇌ COC(C)=CS(C)=O + O", "delta_h_ev": -2.237, "delta_g_ev": -2.165}
{"reaction": "COC(C)=CSC + Cl ⇌ COC(C)C(Cl)SC", "delta_h_ev": -0.329, "delta_g_ev": 0.144}
{"reaction": "COC=C(C)B(O)O + O ⇌ COC(O)C(C)B(O)O", "delta_h_ev": -0.427, "delta_g_ev": 0.083}
{"reaction": "COC=C(C)B(O)O + [H][H] ⇌ COCC(C)B(O)O", "delta_h_ev": -0.968, "delta_g_ev": -0.572}
{"reaction": "COC=C(C)B(O)O + Cl ⇌ COCC(C)(Cl)B(O)O", "delta_h_ev": -0.384, "delta_g_ev": 0.103}
{"reaction": "COC=C(C)B(O)O + ClCl ⇌ CC(=COCCl)B(O)O + Cl", "delta_h_ev": -1.313, "delta_g_ev": -1.275}